Electron affinities of radicals (computed, isolated molecules, 298.15 K, ±0.5 kcal/mol)

| radical | anion | electron affinity (kcal/mol) |
| --- | --- | --- |
| O=C(C[N+](=O)[O-])[N]CC1CC1 | O=C(C[N+](=O)[O-])[N-]CC1CC1 | 78.7 |